Calculated molecules in contact (gas phase, best geometry found, against the relaxed molecules far apart, ±0.1 kcal/mol)

pair                                         energy gained on contact (kcal/mol)  closest contact
NC(=O)[C@@H]1C=N1 with formamide, NC=O       11.1                                 O···H 1.91 Å
C=C/C(C)=N/O with benzonitrile, N#Cc1ccccc1  7.4                                  H···N 1.99 Å
acetylene, C#C with aniline, Nc1ccccc1       3.4                                  H···C 2.75 Å

16
NC(=O)[C@@H]1C=N1 and NC=O, energy gained on contact 11.1 kcal/mol
N -2.094 -0.210 0.964
C -0.785 -0.488 1.104
O -0.039 0.144 1.844
C -0.272 -1.619 0.283
C -0.517 -1.657 -1.142
N -1.298 -2.434 -0.546
H -2.484 0.546 1.495
H -2.686 -0.796 0.406
H 0.561 -2.153 0.716
H -0.275 -1.270 -2.117
N 1.798 1.676 0.174
C 1.508 1.632 -1.136
O 0.608 0.977 -1.633
H 1.246 1.149 0.843
H 2.553 2.251 0.495
H 2.176 2.254 -1.749

18
C#C and Nc1ccccc1, energy gained on contact 3.4 kcal/mol
C -0.760 -1.520 -3.105
C -0.881 -0.735 -2.201
H -0.657 -2.211 -3.905
H -0.987 -0.042 -1.398
N 2.056 -1.109 0.770
C 0.962 -0.244 0.772
C 1.078 1.051 0.262
C -0.002 1.922 0.301
C -1.217 1.522 0.851
C -1.331 0.236 1.370
C -0.254 -0.640 1.334
H 1.806 -2.084 0.752
H 2.741 -0.900 0.063
H 2.016 1.369 -0.174
H 0.105 2.918 -0.107
H -2.057 2.200 0.876
H -2.265 -0.092 1.802
H -0.353 -1.639 1.738